# Vibrations, computed (gas phase, harmonic)

## OB(O)[C@@H]1CCc2nn(C#CN3CO[C@@H]4CCCC[C@H]43)nc2C1, C15H21BN4O3

Harmonic vibrations (cm^-1): 15, 17, 18, 26, 48, 48, 94, 116, 140, 159, 163, 202, 219, 240, 277, 297, 312, 313, 321, 341, 365, 393, 423, 456, 467, 477, 486, 511, 521, 531, 562, 564, 593, 627, 646, 668, 678, 699, 712, 785, 797, 812, 848, 857, 886, 894, 903, 932, 945, 956, 974, 990, 1002, 1014, 1033, 1034, 1065, 1074, 1078, 1089, 1092, 1118, 1134, 1149, 1162, 1170, 1192, 1197, 1199, 1225, 1240, 1243, 1248, 1259, 1270, 1271, 1284, 1298, 1321, 1339, 1342, 1353, 1355, 1368, 1372, 1381, 1393, 1400, 1404, 1416, 1421, 1433, 1437, 1483, 1486, 1494, 1494, 1499, 1504, 1506, 1512, 1547, 1557, 1579, 2336, 2964, 2986, 2989, 3027, 3027, 3030, 3033, 3036, 3043, 3048, 3050, 3077, 3087, 3090, 3095, 3096, 3098, 3104, 3104, 3852, 3894
Zero-point energy: 230.1 kcal/mol
Entropy at 298.15 K (vibrations below 60 cm^-1 counted as 60): 624.2 J/(mol K)
Rotational constants (GHz): 0.853, 0.073, 0.071

## OB(O)[C@@H]1CCc2nn(C#CN3CO[C@H]4CCCC[C@@H]43)nc2C1, C15H21BN4O3

Harmonic vibrations (cm^-1): 15, 18, 19, 30, 46, 51, 98, 123, 140, 156, 164, 205, 223, 248, 275, 297, 308, 319, 337, 358, 374, 394, 424, 433, 463, 469, 488, 503, 518, 522, 564, 565, 580, 623, 641, 653, 671, 698, 705, 784, 804, 812, 848, 857, 886, 895, 898, 932, 948, 956, 975, 990, 1001, 1013, 1029, 1033, 1065, 1078, 1082, 1090, 1106, 1116, 1134, 1148, 1167, 1170, 1186, 1197, 1199, 1224, 1241, 1244, 1249, 1260, 1270, 1272, 1281, 1300, 1322, 1339, 1344, 1353, 1356, 1365, 1372, 1381, 1393, 1398, 1401, 1405, 1421, 1436, 1441, 1481, 1486, 1494, 1494, 1503, 1504, 1506, 1512, 1547, 1558, 1576, 2339, 2965, 2983, 2988, 3008, 3027, 3028, 3028, 3033, 3039, 3042, 3048, 3065, 3082, 3088, 3090, 3098, 3098, 3104, 3106, 3895, 3898
Zero-point energy: 230.0 kcal/mol
Entropy at 298.15 K (vibrations below 60 cm^-1 counted as 60): 623.3 J/(mol K)
Rotational constants (GHz): 0.780, 0.073, 0.072

## OB(O)[C@@H]1CCc2ocnc2O1, C6H8BNO4

Harmonic vibrations (cm^-1): 52, 70, 132, 157, 233, 275, 319, 356, 394, 454, 493, 530, 566, 627, 646, 664, 690, 718, 763, 827, 836, 895, 931, 951, 985, 1024, 1056, 1070, 1084, 1132, 1148, 1191, 1234, 1244, 1276, 1313, 1331, 1355, 1378, 1430, 1450, 1462, 1480, 1506, 1542, 1712, 2996, 3040, 3051, 3088, 3116, 3289, 3818, 3856
Zero-point energy: 96.1 kcal/mol
Entropy at 298.15 K (vibrations below 60 cm^-1 counted as 60): 413.9 J/(mol K)
Rotational constants (GHz): 2.300, 0.595, 0.485

## OB(O)[C@@H]1CCc2sncc2C[C@](F)(C(F)(F)F)C1, C10H12BF4NO2S

Harmonic vibrations (cm^-1): 20, 45, 50, 71, 90, 103, 147, 160, 190, 226, 246, 276, 285, 312, 315, 327, 363, 378, 411, 431, 442, 470, 480, 504, 538, 564, 571, 594, 602, 646, 662, 670, 707, 756, 780, 806, 829, 845, 873, 912, 914, 922, 950, 988, 1013, 1030, 1038, 1074, 1113, 1131, 1171, 1177, 1202, 1214, 1227, 1228, 1252, 1269, 1291, 1310, 1322, 1347, 1362, 1370, 1388, 1391, 1399, 1406, 1433, 1461, 1487, 1493, 1498, 1501, 1595, 2997, 3024, 3030, 3064, 3072, 3077, 3089, 3117, 3125, 3194, 3872, 3877
Zero-point energy: 143.2 kcal/mol
Entropy at 298.15 K (vibrations below 60 cm^-1 counted as 60): 556.8 J/(mol K)
Rotational constants (GHz): 0.395, 0.319, 0.201